# Conformers, calculated (isolated molecules, atoms numbered as in the SMILES, hydrogens last, from a machine-learned potential, ±0.004 eV)

## C(=N/[C@H]1CC[C@@H]2CCC[C@H]21)/[C@@H]1CNCSC1

conformer: shape | ΔE (eV)
1: C1-N2-C3-C4 157°; N2-C1-C11-C12 -100°; C1 on C11 equatorial | 0.000
2: C1-N2-C3-C4 126°; N2-C1-C11-C12 -86°; C1 on C11 equatorial | 0.012
3: C1-N2-C3-C4 87°; N2-C1-C11-C12 -136°; C1 on C11 equatorial | 0.016
4: C1-N2-C3-C4 85°; N2-C1-C11-C12 21°; C1 on C11 equatorial | 0.216
5: C1-N2-C3-C4 -23°; N2-C1-C11-C12 -129°; C1 on C11 equatorial | 0.235

## C(=N/[C@H]1CC[C@@H]2CCC[C@@H]21)/[C@H]1CNCSC1

1: C1-N2-C3-C4 136°; N2-C1-C11-C12 78°; C1 on C11 equatorial | 0.000
2: C1-N2-C3-C4 134°; N2-C1-C11-C12 80°; C1 on C11 equatorial | 0.000
3: C1-N2-C3-C4 116°; N2-C1-C11-C12 79°; C1 on C11 axial | 0.087
4: C1-N2-C3-C4 129°; N2-C1-C11-C12 138° | 0.208
5: C1-N2-C3-C4 153°; N2-C1-C11-C12 101° | 0.222

## C(=N\[C@H]1CC[C@H]2CCC[C@H]21)/[C@H]1CNCSC1

1: C1-N2-C3-C4 118°; N2-C1-C11-C12 6°; C1 on C11 axial | 0.000
2: C1-N2-C3-C4 121°; N2-C1-C11-C12 -53°; C1 on C11 equatorial | 0.041
3: C1-N2-C3-C4 121°; N2-C1-C11-C12 -119°; C1 on C11 equatorial | 0.043
4: C1-N2-C3-C4 124°; N2-C1-C11-C12 -113°; C1 on C11 equatorial | 0.045
5: C1-N2-C3-C4 124°; N2-C1-C11-C12 -1°; C1 on C11 equatorial | 0.054

## C(=N/[C@H]1CC[C@@H]2CCC[C@H]2C1)/C1CCC1

1: C1-N2-C3-C4 152°; N2-C1-C12-C13 -141°; N2 on C3 equatorial; C7 on C6 equatorial; C9 on C10 equatorial | 0.000
2: C1-N2-C3-C4 85°; N2-C1-C12-C13 -117°; N2 on C3 equatorial; C7 on C6 equatorial; C9 on C10 equatorial | 0.003
3: C1-N2-C3-C4 140°; N2-C1-C12-C13 -85°; N2 on C3 equatorial; C7 on C6 equatorial; C9 on C10 equatorial | 0.036
4: C1-N2-C3-C4 149°; N2-C1-C12-C13 131°; N2 on C3 equatorial; C7 on C6 equatorial; C9 on C10 equatorial | 0.045
5: C1-N2-C3-C4 84°; N2-C1-C12-C13 -120°; N2 on C3 equatorial; C7 on C6 equatorial; C9 on C10 equatorial | 0.047